Conformers of CS[C@H]1O[C@@H]1C=O, calculated (isolated molecules, atoms numbered as in the SMILES, hydrogens last, from a machine-learned potential, ±0.4 kJ/mol)

conformer: shape | ΔE (kJ/mol)
- 1: C1-S2-C3-O4 82°; O4-C5-C6-O7 154° | 0.0
- 2: C1-S2-C3-O4 -163°; O4-C5-C6-O7 157° | 7.6